Vibrations, computed (isolated molecules, harmonic)

O=C(O)C/C=C/C(=O)CC(=O)O, C7H8O5:

Frequencies (harmonic, cm-1): 19, 36, 39, 62, 76, 134, 156, 248, 265, 318, 404, 420, 465, 518, 569, 581, 616, 656, 658, 704, 809, 862, 869, 893, 922, 959, 976, 1011, 1115, 1161, 1192, 1223, 1229, 1280, 1289, 1320, 1337, 1388, 1423, 1430, 1456, 1471, 1697, 1720, 1821, 1836, 3044, 3063, 3111, 3112, 3176, 3190, 3461, 3769
Zero-point energy: 93.7 kcal/mol
Entropy at 298.15 K (vibrations below 60 cm^-1 counted as 60): 469.1 J/(mol K)
Rotational constants (GHz): 2.252, 0.328, 0.295

CO[C@@H]1C[C@@H](C(=O)c2snnc2S(=O)(=O)NC(=O)O)S[C@@H](NN)N1, C9H14N6O6S3:

Frequencies (harmonic, cm-1): 14, 21, 29, 38, 55, 63, 69, 87, 97, 115, 119, 131, 136, 155, 168, 195, 207, 225, 251, 269, 289, 303, 312, 337, 341, 350, 369, 372, 380, 440, 460, 474, 496, 544, 548, 554, 559, 568, 607, 620, 659, 683, 700, 709, 715, 744, 781, 785, 802, 809, 844, 894, 907, 927, 962, 974, 993, 1036, 1041, 1053, 1068, 1114, 1136, 1161, 1168, 1174, 1186, 1191, 1214, 1216, 1242, 1267, 1279, 1293, 1298, 1318, 1321, 1339, 1339, 1368, 1380, 1410, 1446, 1463, 1474, 1487, 1490, 1496, 1500, 1510, 1523, 1672, 1754, 1840, 3010, 3018, 3019, 3051, 3089, 3097, 3108, 3150, 3474, 3493, 3537, 3575, 3599, 3801
Zero-point energy: 172.3 kcal/mol
Entropy at 298.15 K (vibrations below 60 cm^-1 counted as 60): 696.4 J/(mol K)
Rotational constants (GHz): 0.351, 0.116, 0.102

CO[C@@H]1C[C@@H](C(=O)c2snnc2S(=O)(=O)NC(=O)O)S[C@H](NN)N1, C9H14N6O6S3:

Frequencies (harmonic, cm-1): 19, 30, 42, 53, 73, 86, 92, 97, 106, 117, 122, 134, 167, 175, 183, 198, 225, 236, 264, 271, 300, 303, 309, 317, 339, 362, 400, 411, 427, 436, 454, 495, 505, 550, 557, 576, 595, 613, 621, 643, 655, 683, 709, 719, 744, 768, 776, 805, 822, 884, 890, 897, 921, 948, 965, 980, 1031, 1047, 1051, 1056, 1087, 1122, 1152, 1160, 1172, 1182, 1187, 1194, 1216, 1230, 1254, 1255, 1277, 1303, 1311, 1318, 1338, 1346, 1367, 1411, 1416, 1429, 1443, 1468, 1477, 1487, 1488, 1492, 1498, 1523, 1534, 1680, 1764, 1845, 3015, 3022, 3042, 3059, 3074, 3076, 3098, 3114, 3154, 3477, 3479, 3489, 3583, 3618
Zero-point energy: 173.0 kcal/mol
Entropy at 298.15 K (vibrations below 60 cm^-1 counted as 60): 676.8 J/(mol K)
Rotational constants (GHz): 0.290, 0.168, 0.132